**Deprotonation enthalpies (calculated, isolated molecules, 298.15 K, machine-learned potential, ±0.5 kcal/mol)**

**O=C(O)COC[N+](=O)[O-]**

ion formed: atom; deprotonation enthalpy (kcal/mol)
O=C([O-])COC[N+](=O)[O-]: O; 328.9
O=C(O)CO[CH-][N+](=O)[O-]: C; 334.9
O=C(O)[CH-]OC[N+](=O)[O-]: C; 355.1

**C#CCc1ccc(F)cc1**

[C-]#CCc1ccc(F)cc1: C; 376.2

**CC(=O)C1C=CC1**

CC(=O)[C-]1C=CC1: C; 361.4
[CH2-]C(=O)C1C=CC1: C; 366.4